Reaction enthalpies from bond strengths, calculated (gas phase, 298.15 K, bond dissociation enthalpies in kJ/mol, from a machine-learned potential, ±3 kJ/mol)

CCCC(=O)CC(C)=O + hydrogen, [H][H] -> acetone, CC(C)=O + CCCC=O; broken C-C in CCCC(=O)CC(C)=O 324.9, H-H in hydrogen, [H][H] 435.4; formed C-H in acetone, CC(C)=O 403.2, C-H in CCCC=O 373.0; ΔH 760.3 - 776.2 = -15.9 kJ/mol

COC1CCN(c2ccccc2)C(=O)C1 + hydrogen chloride, Cl -> COC1(Cl)CCN(c2ccccc2)C(=O)C1 + hydrogen, [H][H]; broken C-H in COC1CCN(c2ccccc2)C(=O)C1 399.2, Cl-H in hydrogen chloride, Cl 431.1; formed C-Cl in COC1(Cl)CCN(c2ccccc2)C(=O)C1 354.9, H-H in hydrogen, [H][H] 435.4; ΔH 830.3 - 790.3 = 40.0 kJ/mol

NCC(C=O)NC(=O)c1ccccc1 + hydrogen chloride, Cl -> NCC(Cl)C=O + carbamoylbenzene, NC(=O)c1ccccc1; broken C-N in NCC(C=O)NC(=O)c1ccccc1 371.5, Cl-H in hydrogen chloride, Cl 431.1; formed C-Cl in NCC(Cl)C=O 315.0, N-H in carbamoylbenzene, NC(=O)c1ccccc1 461.9; ΔH 802.6 - 776.9 = 25.7 kJ/mol